Conformers, calculated (gas phase, atoms numbered as in the SMILES, hydrogens last, ±0.1 kcal/mol)

**COCCO[SiH2]B(O)O**

conformer	shape	ΔE (kcal/mol)
1	C1-O2-C3-C4 -175°; O2-C3-C4-O5 -59°; C3-C4-O5-Si6 -62°; C4-O5-Si6-B7 95°; O5-Si6-B7-O8 168°; hydrogen bond O9-H···O2 1.87 Å	0.00
2	C1-O2-C3-C4 -177°; O2-C3-C4-O5 68°; C3-C4-O5-Si6 -177°; C4-O5-Si6-B7 169°; O5-Si6-B7-O8 -6°; hydrogen bond O8-H···O5 2.28 Å	2.29
3	C1-O2-C3-C4 -87°; O2-C3-C4-O5 73°; C3-C4-O5-Si6 -161°; C4-O5-Si6-B7 178°; O5-Si6-B7-O8 -179°	3.38
4	C1-O2-C3-C4 180°; O2-C3-C4-O5 179°; C3-C4-O5-Si6 177°; C4-O5-Si6-B7 -73°; O5-Si6-B7-O8 -20°	4.51
5	C1-O2-C3-C4 -179°; O2-C3-C4-O5 -180°; C3-C4-O5-Si6 -179°; C4-O5-Si6-B7 -179°; O5-Si6-B7-O8 180°	5.89

**O=C(O)[C@H]1CN[C@H](C(=O)Oc2ccccn2)C1**

conformer	shape	ΔE (kcal/mol)
1	O1-C2-O3-H18 -179°; O1-C2-C4-C5 140°; N6-C7-C8-O9 4°; C7-C8-O10-C11 -172°; C8-O10-C11-C12 -105°; hydrogen bond O3-H···N6 1.83 Å	0.00
2	O1-C2-O3-H18 1°; O1-C2-C4-C5 -122°; N6-C7-C8-O9 -6°; C7-C8-O10-C11 171°; C8-O10-C11-C12 102°	0.09
3	O1-C2-O3-H18 0°; O1-C2-C4-C5 -70°; N6-C7-C8-O9 -17°; C7-C8-O10-C11 169°; C8-O10-C11-C12 105°; hydrogen bond N6-H···O9 2.20 Å	0.20
4	O1-C2-O3-H18 0°; O1-C2-C4-C5 -70°; N6-C7-C8-O9 -15°; C7-C8-O10-C11 165°; C8-O10-C11-C12 113°; hydrogen bond N6-H···O9 2.20 Å	0.22
5	O1-C2-O3-H18 0°; O1-C2-C4-C5 -68°; N6-C7-C8-O9 -9°; C7-C8-O10-C11 -177°; C8-O10-C11-C12 -96°; hydrogen bond N6-H···O9 2.19 Å	0.99

**O=C(O)c1cocc1Br**

conformer	shape	ΔE (kcal/mol)
1	O1-C2-O3-H10 0°; O1-C2-C4-C5 178°	0.00
2	O1-C2-O3-H10 -180°; O1-C2-C4-C5 0°	2.88
3	O1-C2-O3-H10 170°; O1-C2-C4-C5 150°	6.59

**O=C(O)COc1[nH]ncc1Br**

conformer	shape	ΔE (kcal/mol)
1	O1-C2-O3-H12 1°; O1-C2-C4-O5 5°; C2-C4-O5-C6 -80°; C4-O5-C6-N7 91°; hydrogen bond N7-H···O1 2.28 Å	0.00
2	O1-C2-O3-H12 -1°; O1-C2-C4-O5 178°; C2-C4-O5-C6 -80°; C4-O5-C6-N7 115°	2.17
3	O1-C2-O3-H12 2°; O1-C2-C4-O5 180°; C2-C4-O5-C6 76°; C4-O5-C6-N7 -180°	2.95
4	O1-C2-O3-H12 0°; O1-C2-C4-O5 0°; C2-C4-O5-C6 -180°; C4-O5-C6-N7 179°	3.55

**CC(=O)N[C@H]1CCC[C@H](CO)O1**

conformer	shape	ΔE (kcal/mol)
1	C1-C2-N4-C5 -9°; C2-N4-C5-C6 166°; C8-C9-C10-O11 180°; C9-C10-O11-H27 52°; N4 on C5 axial; C10 on C9 equatorial	0.00
2	C1-C2-N4-C5 -1°; C2-N4-C5-C6 175°; C8-C9-C10-O11 -177°; C9-C10-O11-H27 53°; N4 on C5 axial; C10 on C9 equatorial	0.25
3	C1-C2-N4-C5 -13°; C2-N4-C5-C6 170°; C8-C9-C10-O11 62°; C9-C10-O11-H27 75°; N4 on C5 axial; C10 on C9 equatorial	1.60
4	C1-C2-N4-C5 -11°; C2-N4-C5-C6 168°; C8-C9-C10-O11 63°; C9-C10-O11-H27 -78°; N4 on C5 axial; C10 on C9 equatorial	2.14
5	C1-C2-N4-C5 -18°; C2-N4-C5-C6 156°; C8-C9-C10-O11 -177°; C9-C10-O11-H27 27°; N4 on C5 equatorial; C10 on C9 axial; hydrogen bond O11-H···O12 2.17 Å	2.17

**CS[C@H]1CC[C@H](S(=O)(=O)c2ncon2)O1**

conformer	shape	ΔE (kcal/mol)
1	C1-S2-C3-C4 172°; C5-C6-S7-O8 -60°; C6-S7-C10-N11 -59°	0.00
2	C1-S2-C3-C4 -56°; C5-C6-S7-O8 -58°; C6-S7-C10-N11 -56°	0.60
3	C1-S2-C3-C4 -56°; C5-C6-S7-O8 68°; C6-S7-C10-N11 144°	1.45
4	C1-S2-C3-C4 -176°; C5-C6-S7-O8 -40°; C6-S7-C10-N11 -173°	1.84
5	C1-S2-C3-C4 76°; C5-C6-S7-O8 -63°; C6-S7-C10-N11 141°	2.57